Calculated proton affinities (isolated molecules, 298.15 K, ±0.5 kcal/mol):

CC1CCCCC1C#N:

ion formed: atom; proton affinity (kcal/mol)
- CC1CCCCC1C#[NH+]: N; 195.7

CC1CCCCC1CN:

- CC1CCCCC1C[NH3+]: N; 223.6

CC1CCCCC1CO:

- CC1CCCCC1C[OH2+]: O; 193.1

CC1CCCCC1N:

- CC1CCCCC1[NH3+]: N; 224.3

CC1CCCCC1O:

- CC1CCCCC1[OH2+]: O; 194.5